**Deprotonation enthalpies (calculated, gas phase, 298.15 K, from a machine-learned potential, ±0.03 eV)**

**C#Cc1cnc2c(n1)NCC(C=C)C2**

| ion formed | atom | deprotonation enthalpy (eV) |
| --- | --- | --- |
| C#Cc1cnc2c(n1)[N-]CC(C=C)C2 | N | 15.330 |
| [C-]#Cc1cnc2c(n1)NCC(C=C)C2 | C | 15.905 |

**C#Cc1cncc(NC(=O)c2nnsn2)n1**

| ion formed | atom | deprotonation enthalpy (eV) |
| --- | --- | --- |
| C#Cc1cncc([N-]C(=O)c2nnsn2)n1 | N | 14.491 |
| [C-]#Cc1cncc(NC(=O)c2nnsn2)n1 | C | 15.551 |

**C#Cc1cncnn1**

| ion formed | atom | deprotonation enthalpy (eV) |
| --- | --- | --- |
| [C-]#Cc1cncnn1 | C | 15.513 |

**C#Cc1cnnc2c1CC(OCC)CCC2**

| ion formed | atom | deprotonation enthalpy (eV) |
| --- | --- | --- |
| [C-]#Cc1cnnc2c1CC(OCC)CCC2 | C | 15.428 |